A relaxed molecule: calculated positions (Å); atoms in the order of the SMILES, hydrogens last

## CC(=O)N1C(=O)CC(=O)NC1=O

atom x y z
C1 1.084 1.952 1.541
C2 0.034 0.907 1.684
O3 -0.605 0.647 2.653
N4 -0.181 0.103 0.454
C5 0.504 -1.098 0.346
O6 1.337 -1.412 1.162
C7 0.112 -1.980 -0.810
C8 -0.635 -1.327 -1.942
O9 -0.794 -1.851 -3.015
N10 -1.167 -0.082 -1.664
C11 -0.987 0.669 -0.518
O12 -1.481 1.762 -0.380
H13 1.146 2.539 2.451
H14 0.845 2.588 0.691
H15 2.036 1.458 1.347
H16 0.998 -2.473 -1.202
H17 -0.534 -2.763 -0.406
H18 -1.710 0.360 -2.389